Calculated positions (Å) and forces (eV/Å, ±0.009), distorted molecules. Atoms in the order of the SMILES, hydrogens last

**C#CC[C@H](C=C)OC/C=C/[S@@](C)=O**

Energy above the relaxed shape: 1.632 eV

C1: at (4.450, -0.700, 2.363); force (-2.629, -0.624, -1.937)
C2: at (3.480, -0.910, 1.656); force (0.398, 1.204, 0.522)
C3: at (2.252, -0.951, 0.860); force (0.433, -6.345, -0.674)
C4: at (1.396, 0.177, 0.755); force (2.882, 7.254, 2.538)
C5: at (0.927, 0.701, 2.145); force (-0.843, -1.971, -1.388)
C6: at (1.184, 1.847, 2.741); force (2.247, 0.418, -2.676)
O7: at (0.407, 0.035, -0.102); force (-1.464, -3.207, -2.237)
C8: at (-0.279, 1.118, -0.542); force (-0.762, 3.191, 2.070)
C9: at (-1.349, 0.784, -1.500); force (-0.847, 0.030, -1.860)
C10: at (-1.550, -0.443, -2.032); force (-0.507, 2.361, 0.609)
S11: at (-2.806, -0.627, -3.265); force (0.036, -1.561, 0.080)
C12: at (-3.877, -1.649, -2.278); force (0.738, -1.492, 2.171)
O13: at (-3.584, 0.589, -3.409); force (-0.268, 1.837, -0.249)
H14: at (5.342, -0.619, 2.840); force (1.812, 0.198, 1.152)
H15: at (2.485, -1.382, -0.190); force (-0.209, 0.901, 1.483)
H16: at (1.620, -1.825, 1.309); force (0.895, 1.178, -0.609)
H17: at (2.131, 1.055, 0.425); force (-1.260, -1.143, 0.124)
H18: at (0.223, -0.026, 2.579); force (0.303, 0.376, 0.276)
H19: at (0.890, 1.969, 3.694); force (-1.289, 0.703, 3.063)
H20: at (1.892, 2.606, 2.346); force (-0.636, -0.692, 0.054)
H21: at (0.428, 1.938, -0.898); force (-0.734, -0.922, 0.014)
H22: at (-0.787, 1.591, 0.391); force (0.555, -0.332, -1.387)
H23: at (-2.000, 1.626, -1.913); force (0.961, -1.101, 0.786)
H24: at (-0.981, -1.271, -1.726); force (0.579, -1.080, 0.101)
H25: at (-3.281, -2.571, -1.971); force (-0.714, 1.032, -0.315)
H26: at (-4.191, -1.113, -1.319); force (0.425, -0.487, -1.468)
H27: at (-4.732, -2.003, -2.839); force (-0.103, 0.275, -0.244)

**C#CCC(=C)O**

Energy above the relaxed shape: 1.874 eV

C1: at (1.644, 0.545, 2.025); force (-4.000, 0.752, -4.139)
C2: at (0.789, 0.669, 1.145); force (0.681, 0.453, 1.127)
C3: at (-0.196, 1.024, 0.036); force (6.923, -1.101, 0.013)
C4: at (-0.545, -0.201, -0.729); force (0.050, -2.153, 0.806)
C5: at (-0.247, -1.511, -0.569); force (4.629, 3.735, 6.322)
O6: at (-1.466, 0.129, -1.586); force (-3.153, -1.503, -4.816)
H7: at (2.306, 0.309, 2.728); force (2.210, -0.673, 2.340)
H8: at (0.449, 1.822, -0.530); force (-1.335, -1.662, 0.166)
H9: at (-0.946, 1.564, 0.407); force (-3.428, 1.573, 1.396)
H10: at (-0.525, -2.318, -1.109); force (-1.017, -2.126, -1.643)
H11: at (0.532, -1.620, 0.459); force (-2.283, -0.254, -3.432)
H12: at (-1.719, -0.728, -2.149); force (0.723, 2.958, 1.860)